Bond strengths, computed (gas phase, 298.15 K, some bonds left out, ±0.6 kcal/mol)

**CN(C)c1cc(N)cc([N+](=O)[O-])c1**

bond,radicals formed,bond dissociation enthalpy (kcal/mol)
C-N,[CH3] (methyl radical) + C[N]c1cc(N)cc([N+](=O)[O-])c1,71.7
C-N,CN(C)c1c[c]cc(N)c1 + O=[N+][O-],74.8
C-H,[CH2]N(C)c1cc(N)cc([N+](=O)[O-])c1 + [H] (hydrogen atom),90.3
N-H,CN(C)c1cc([NH])cc([N+](=O)[O-])c1 + [H] (hydrogen atom),92.7
C-N,C[N]C + Nc1c[c]cc([N+](=O)[O-])c1,96.1
C-N,CN(C)c1c[c]cc([N+](=O)[O-])c1 + [NH2] (amino radical),104.9
C-H,CN(C)c1[c]c(N)cc([N+](=O)[O-])c1 + [H] (hydrogen atom),112.5
C-H,CN(C)c1[c]c([N+](=O)[O-])cc(N)c1 + [H] (hydrogen atom),114.9
C-H,CN(C)c1cc(N)[c]c([N+](=O)[O-])c1 + [H] (hydrogen atom),117.0

**CC(=O)Oc1ccc2ccc(Br)cc2n1**

bond,radicals formed,bond dissociation enthalpy (kcal/mol)
C-O,C[C]=O (acetyl radical) + [O]c1ccc2ccc(Br)cc2n1,81.0
C-Br,CC(=O)Oc1ccc2cc[c]cc2n1 + [Br] (bromine atom),81.9
C-O,CC([O])=O + Brc1ccc2cc[c]nc2c1,98.0
C-H,[CH2]C(=O)Oc1ccc2ccc(Br)cc2n1 + [H] (hydrogen atom),98.6
C-H,CC(=O)Oc1ccc2[c]cc(Br)cc2n1 + [H] (hydrogen atom),113.2
C-H,CC(=O)Oc1c[c]c2ccc(Br)cc2n1 + [H] (hydrogen atom),113.3
C-H,CC(=O)Oc1[c]cc2ccc(Br)cc2n1 + [H] (hydrogen atom),114.3
C-H,CC(=O)Oc1ccc2c[c]c(Br)cc2n1 + [H] (hydrogen atom),114.5
C-H,CC(=O)Oc1ccc2ccc(Br)[c]c2n1 + [H] (hydrogen atom),116.3

**C#CCNc1cccc(C)c1**

bond,radicals formed,bond dissociation enthalpy (kcal/mol)
C-N,C#C[CH2] + Cc1cccc([NH])c1,59.7
C-H,C#C[CH]Nc1cccc(C)c1 + [H] (hydrogen atom),79.8
N-H,C#CC[N]c1cccc(C)c1 + [H] (hydrogen atom),88.9
C-H,C#CCNc1cccc([CH2])c1 + [H] (hydrogen atom),89.9
C-N,C#CC[NH] + Cc1c[c]ccc1,100.6
C-C,C#CCNc1c[c]ccc1 + [CH3] (methyl radical),103.0
C-H,C#CCNc1[c]c(C)ccc1 + [H] (hydrogen atom),112.3
C-H,C#CCNc1c[c]cc(C)c1 + [H] (hydrogen atom),112.3
C-H,C#CCNc1[c]ccc(C)c1 + [H] (hydrogen atom),112.8
C-H,C#CCNc1cc[c]c(C)c1 + [H] (hydrogen atom),113.5
C-C,[C]#C + [CH2]Nc1cccc(C)c1,114.1
C-H,[C]#CCNc1cccc(C)c1 + [H] (hydrogen atom),132.5